## Bond dissociation enthalpies (calculated, isolated molecules, 298.15 K, from a machine-learned potential, ±0.5 kcal/mol)

### NCC1C=CC1

| bond | radicals formed | bond dissociation enthalpy (kcal/mol) |
| --- | --- | --- |
| C-C | [CH2]N + [CH]1C=CC1 | 73.6 |
| C-N | [NH2] (amino radical) + [CH2]C1C=CC1 | 85.1 |
| C-H | NC[C]1C=CC1 + [H] (hydrogen atom) | 89.7 |
| C-H | N[CH]C1C=CC1 + [H] (hydrogen atom) | 90.7 |
| C-H | NCC1[CH]C=C1 + [H] (hydrogen atom) | 90.8 |
| N-H | [NH]CC1C=CC1 + [H] (hydrogen atom) | 99.8 |
| C-H | NCC1[C]=CC1 + [H] (hydrogen atom) | 111.0 |
| C-H | NCC1C=[C]C1 + [H] (hydrogen atom) | 111.1 |

### O=C(O)C1=CC(c2ccc(C(F)(F)F)cc2)C1

| bond | radicals formed | bond dissociation enthalpy (kcal/mol) |
| --- | --- | --- |
| C-H | O=C(O)C1=C[C](c2ccc(C(F)(F)F)cc2)C1 + [H] (hydrogen atom) | 78.7 |
| C-C | O=C(O)C1=C[CH]C1 + FC(F)(F)c1cc[c]cc1 | 91.7 |
| C-H | O=C(O)C1=CC(c2ccc(C(F)(F)F)cc2)[CH]1 + [H] (hydrogen atom) | 92.8 |
| C-C | O=[C]O + FC(F)(F)c1ccc(C2C=[C]C2)cc1 | 106.0 |
| C-O | O=[C]C1=CC(c2ccc(C(F)(F)F)cc2)C1 + [OH] (hydroxyl radical) | 108.9 |
| O-H | [O]C(=O)C1=CC(c2ccc(C(F)(F)F)cc2)C1 + [H] (hydrogen atom) | 110.4 |
| C-C | O=C(O)C1=CC(c2cc[c]cc2)C1 + F[C](F)F | 110.8 |
| C-H | O=C(O)C1=[C]C(c2ccc(C(F)(F)F)cc2)C1 + [H] (hydrogen atom) | 113.0 |
| C-H | O=C(O)C1=CC(c2[c]cc(C(F)(F)F)cc2)C1 + [H] (hydrogen atom) | 113.4 |
| C-H | O=C(O)C1=CC(c2c[c]c(C(F)(F)F)cc2)C1 + [H] (hydrogen atom) | 114.0 |
| C-F | O=C(O)C1=CC(c2ccc([C](F)F)cc2)C1 + [F] (fluorine atom) | 119.2 |

### O=C(O)CC1C=C(C(F)(F)F)C1

| bond | radicals formed | bond dissociation enthalpy (kcal/mol) |
| --- | --- | --- |
| C-C | [CH2]C(=O)O + FC(F)(F)C1=C[CH]C1 | 77.9 |
| C-H | O=C(O)C[C]1C=C(C(F)(F)F)C1 + [H] (hydrogen atom) | 90.6 |
| C-C | O=[C]O + [CH2]C1C=C(C(F)(F)F)C1 | 92.7 |
| C-H | O=C(O)CC1[CH]C(C(F)(F)F)=C1 + [H] (hydrogen atom) | 93.2 |
| C-H | O=C(O)[CH]C1C=C(C(F)(F)F)C1 + [H] (hydrogen atom) | 94.5 |
| C-O | O=[C]CC1C=C(C(F)(F)F)C1 + [OH] (hydroxyl radical) | 109.8 |
| O-H | [O]C(=O)CC1C=C(C(F)(F)F)C1 + [H] (hydrogen atom) | 110.5 |
| C-C | O=C(O)CC1C=[C]C1 + F[C](F)F | 110.9 |
| C-H | O=C(O)CC1[C]=C(C(F)(F)F)C1 + [H] (hydrogen atom) | 113.4 |
| C-F | O=C(O)CC1C=C([C](F)F)C1 + [F] (fluorine atom) | 116.1 |